**Enthalpies of homolysis of C#CC(CC(=O)O)C(=O)NC (calculated, gas phase, 298.15 K, machine-learned potential, ±2 kJ/mol)**

| bond | radicals formed | enthalpy of homolysis (kJ/mol) |
| --- | --- | --- |
| C-H | [C]#CC(CC(=O)O)C(=O)NC + [H] | 559 |
| C-C | [C]#C + CNC(=O)[CH]CC(=O)O | 492 |
| O-H | C#CC(CC([O])=O)C(=O)NC + [H] | 462 |
| C-O | C#CC(C[C]=O)C(=O)NC + [OH] | 460 |
| N-H | C#CC(CC(=O)O)C(=O)[N]C + [H] | 456 |
| C-N | C#CC([C]=O)CC(=O)O + C[NH] | 421 |
| C-N | C#CC(CC(=O)O)C([NH])=O + [CH3] | 408 |
| C-H | C#CC([CH]C(=O)O)C(=O)NC + [H] | 406 |
| C-C | C#CC([CH2])C(=O)NC + O=[C]O | 395 |
| C-H | C#CC(CC(=O)O)C(=O)N[CH2] + [H] | 394 |
| C-H | C#C[C](CC(=O)O)C(=O)NC + [H] | 347 |
| C-C | C#C[CH]CC(=O)O + CN[C]=O | 324 |
| C-C | C#C[CH]C(=O)NC + [CH2]C(=O)O | 302 |